# Computed conformers (gas phase, atoms numbered as in the SMILES, hydrogens last, from a machine-learned potential, ±0.004 eV)

## CS[C@H]1[C@H](Cl)[C@@H]([N+](=O)[O-])N[C@H]1/N=C/C1CCCC1

{"conformer": "1", "shape": "C1-S2-C3-C4 -37°; C4-C6-N7-O8 -33°; N10-C11-N12-C13 -132°; N12-C13-C14-C15 115°", "energy_above_the_lowest_ev": 0.000}
{"conformer": "2", "shape": "C1-S2-C3-C4 90°; C4-C6-N7-O8 -38°; N10-C11-N12-C13 -134°; N12-C13-C14-C15 -123°", "energy_above_the_lowest_ev": 0.009}
{"conformer": "3", "shape": "C1-S2-C3-C4 168°; C4-C6-N7-O8 -37°; N10-C11-N12-C13 -132°; N12-C13-C14-C15 -123°", "energy_above_the_lowest_ev": 0.048}
{"conformer": "4", "shape": "C1-S2-C3-C4 172°; C4-C6-N7-O8 148°; N10-C11-N12-C13 -128°; N12-C13-C14-C15 -119°", "energy_above_the_lowest_ev": 0.049}
{"conformer": "5", "shape": "C1-S2-C3-C4 170°; C4-C6-N7-O8 -36°; N10-C11-N12-C13 -132°; N12-C13-C14-C15 -6°", "energy_above_the_lowest_ev": 0.054}

## CS[C@H]1[C@H](NN)[C@H](O)C[C@H]1/N=C\O/N=C/c1csnn1

{"conformer": "1", "shape": "C1-S2-C3-C4 158°; C3-C4-N5-N6 163°; C4-N5-N6-H27 -85°; C4-C7-O8-H30 34°; C9-C10-N11-C12 -147°", "energy_above_the_lowest_ev": 0.000}
{"conformer": "2", "shape": "C1-S2-C3-C4 -44°; C3-C4-N5-N6 164°; C4-N5-N6-H27 -86°; C4-C7-O8-H30 36°; C9-C10-N11-C12 -115°", "energy_above_the_lowest_ev": 0.029}
{"conformer": "3", "shape": "C1-S2-C3-C4 164°; C3-C4-N5-N6 59°; C4-N5-N6-H27 23°; C4-C7-O8-H30 25°; C9-C10-N11-C12 -76°", "energy_above_the_lowest_ev": 0.122}
{"conformer": "4", "shape": "C1-S2-C3-C4 -32°; C3-C4-N5-N6 -168°; C4-N5-N6-H27 -59°; C4-C7-O8-H30 65°; C9-C10-N11-C12 -99°", "energy_above_the_lowest_ev": 0.174}
{"conformer": "5", "shape": "C1-S2-C3-C4 59°; C3-C4-N5-N6 -56°; C4-N5-N6-H27 85°; C4-C7-O8-H30 23°; C9-C10-N11-C12 -82°", "energy_above_the_lowest_ev": 0.211}

## CS[C@H]1[C@H](NN)[C@@H](O)C[C@H]1/N=C/O/N=C\c1csnn1

{"conformer": "1", "shape": "C1-S2-C3-C4 70°; C3-C4-N5-N6 173°; C4-N5-N6-H27 160°; C4-C7-O8-H30 70°; C9-C10-N11-C12 -134°; hydrogen bond O8-H···N11 2.02 Å", "energy_above_the_lowest_ev": 0.000}
{"conformer": "2", "shape": "C1-S2-C3-C4 -38°; C3-C4-N5-N6 -68°; C4-N5-N6-H27 -92°; C4-C7-O8-H30 67°; C9-C10-N11-C12 -143°; hydrogen bond O8-H···N11 2.10 Å", "energy_above_the_lowest_ev": 0.066}
{"conformer": "3", "shape": "C1-S2-C3-C4 -46°; C3-C4-N5-N6 -44°; C4-N5-N6-H27 89°; C4-C7-O8-H30 -53°; C9-C10-N11-C12 -129°", "energy_above_the_lowest_ev": 0.072}
{"conformer": "4", "shape": "C1-S2-C3-C4 -65°; C3-C4-N5-N6 73°; C4-N5-N6-H27 -87°; C4-C7-O8-H30 -170°; C9-C10-N11-C12 -125°", "energy_above_the_lowest_ev": 0.128}
{"conformer": "5", "shape": "C1-S2-C3-C4 69°; C3-C4-N5-N6 -180°; C4-N5-N6-H27 162°; C4-C7-O8-H30 -170°; C9-C10-N11-C12 -6°", "energy_above_the_lowest_ev": 0.257}